## Reaction enthalpies from bond strengths (computed, isolated molecules, 298.15 K, bond dissociation enthalpies in kJ/mol, ±1.9 kJ/mol)

CC(C)(Cl)CCl + BrBr (bromine) -> CC(C)(Cl)Br + ClCBr; broken C-C in CC(C)(Cl)CCl 359.6, Br-Br in BrBr (bromine) 192.5; formed C-Br in CC(C)(Cl)Br 271.9, C-Br in ClCBr 270.5; ΔH 552.1 - 542.4 = 9.7 kJ/mol